**Calculated bond dissociation enthalpy by substituent (gas phase, 298.15 K, from a machine-learned potential, ±0.5 kcal/mol)**

| substituent | molecule | product | bond dissociation enthalpy (kcal/mol) |
| --- | --- | --- | --- |
| 4-nitrophenyl | N#CCC(CN)c1ccc([N+](=O)[O-])cc1 | [CH2]C#N + NC[CH]c1ccc([N+](=O)[O-])cc1 | 70.8 |
| ethynyl | C#CC(CN)CC#N | C#C[CH]CN + [CH2]C#N | 72.1 |
| 4-pyridyl | N#CCC(CN)c1ccncc1 | [CH2]C#N + NC[CH]c1ccncc1 | 72.6 |
| amino | N#CCC(N)CN | [CH2]C#N + N[CH]CN | 76.7 |
| dimethylphosphino | CP(C)C(CN)CC#N | CP(C)[CH]CN + [CH2]C#N | 77.7 |
| hydroxy | N#CCC(O)CN | [CH2]C#N + NC[CH]O | 80.0 |
| H | N#CCCCN | [CH2]C#N + [CH2]CN | 84.6 |